**Acidities (computed, gas phase, 298.15 K, from a machine-learned potential, ±0.5 kcal/mol)**

**CC(C)(C)CC(=O)O**

| ion formed | atom | deprotonation enthalpy (kcal/mol) |
| --- | --- | --- |
| CC(C)(C)CC(=O)[O-] | O | 344.4 |
| CC(C)(C)[CH-]C(=O)O | C | 367.0 |

**CC(C)(C)CC=O**

| ion formed | atom | deprotonation enthalpy (kcal/mol) |
| --- | --- | --- |
| CC(C)(C)[CH-]C=O | C | 361.8 |

**acetone, CC(C)=O**

| ion formed | atom | deprotonation enthalpy (kcal/mol) |
| --- | --- | --- |
| [CH2-]C(C)=O | C | 369.6 |

**CC(C)CC(=O)CC(=O)O**

| ion formed | atom | deprotonation enthalpy (kcal/mol) |
| --- | --- | --- |
| CC(C)CC(=O)[CH-]C(=O)O | C | 329.4 |
| CC(C)CC(=O)CC(=O)[O-] | O | 335.2 |

**CC(C)CC(=O)CCO**

| ion formed | atom | deprotonation enthalpy (kcal/mol) |
| --- | --- | --- |
| CC(C)[CH-]C(=O)CCO | C | 354.9 |
| CC(C)CC(=O)[CH-]CO | C | 357.8 |
| CC(C)CC(=O)CC[O-] | O | 366.3 |

**CC(C)CC(=O)CF**

| ion formed | atom | deprotonation enthalpy (kcal/mol) |
| --- | --- | --- |
| CC(C)[CH-]C(=O)CF | C | 358.7 |
| CC(C)CC(=O)[CH-]F | C | 362.7 |

**acetamide, CC(N)=O**

| ion formed | atom | deprotonation enthalpy (kcal/mol) |
| --- | --- | --- |
| CC([NH-])=O | N | 362.3 |
| [CH2-]C(N)=O | C | 376.9 |

**CCC(=O)CC(=O)O**

| ion formed | atom | deprotonation enthalpy (kcal/mol) |
| --- | --- | --- |
| CCC(=O)[CH-]C(=O)O | C | 330.7 |
| CCC(=O)CC(=O)[O-] | O | 335.8 |

**CCC(=O)CC(F)(F)F**

| ion formed | atom | deprotonation enthalpy (kcal/mol) |
| --- | --- | --- |
| CCC(=O)[CH-]C(F)(F)F | C | 349.0 |
| C[CH-]C(=O)CC(F)(F)F | C | 357.1 |

**CCC(=O)CCC#N**

| ion formed | atom | deprotonation enthalpy (kcal/mol) |
| --- | --- | --- |
| CCC(=O)[CH-]CC#N | C | 353.4 |
| C[CH-]C(=O)CCC#N | C | 355.5 |
| CCC(=O)C[CH-]C#N | C | 367.0 |

**CCC(=O)CNC(C)=O**

| ion formed | atom | deprotonation enthalpy (kcal/mol) |
| --- | --- | --- |
| CCC(=O)C[N-]C(C)=O | N | 352.5 |
| CCC(=O)[CH-]NC(C)=O | C | 353.0 |
| C[CH-]C(=O)CNC(C)=O | C | 355.7 |
| [CH2-]C(=O)NCC(=O)CC | C | 370.3 |

**CCC(=O)CO**

| ion formed | atom | deprotonation enthalpy (kcal/mol) |
| --- | --- | --- |
| C[CH-]C(=O)CO | C | 359.1 |
| CCC(=O)[CH-]O | C | 362.3 |
| CCC(=O)C[O-] | O | 368.7 |